## Bonds broken and formed (calculated, gas phase, 298.15 K, bond dissociation enthalpies in kcal/mol, machine-learned potential, ±0.5 kcal/mol)

COC(=O)N1CCC(S)CC1 + CCl (chloromethane) -> CN1CCC(S)CC1 + COC(=O)Cl: ΔH 13.6 kcal/mol
  broken: N-C in COC(=O)N1CCC(S)CC1 97.1, C-Cl in CCl (chloromethane) 83.6
  formed: N-C in CN1CCC(S)CC1 81.1, C-Cl in COC(=O)Cl 86.0

CC(=O)Oc1cnc(CO)cn1 + CCl (chloromethane) -> C (methane) + O=C(CCl)Oc1cnc(CO)cn1: ΔH 2.0 kcal/mol
  broken: H-C in CC(=O)Oc1cnc(CO)cn1 98.7, C-Cl in CCl (chloromethane) 83.6
  formed: H-C in C (methane) 104.7, C-Cl in O=C(CCl)Oc1cnc(CO)cn1 75.6

OC1CCCCC1O + C (methane) -> CO (methanol) + OC1CCCCC1 (cyclohexanol): ΔH 11.4 kcal/mol
  broken: O-C in OC1CCCCC1O 98.2, C-H in C (methane) 104.7
  formed: O-C in CO (methanol) 91.8, C-H in OC1CCCCC1 (cyclohexanol) 99.7

C#CCCC(Cl)C1CO1 + ClCl (chlorine) -> ClC1CO1 (chlorooxirane) + C#CCCC(Cl)Cl: ΔH -16.7 kcal/mol
  broken: C-C in C#CCCC(Cl)C1CO1 94.9, Cl-Cl in ClCl (chlorine) 57.8
  formed: C-Cl in ClC1CO1 (chlorooxirane) 89.2, C-Cl in C#CCCC(Cl)Cl 80.2